Bond dissociation enthalpy by substituent (calculated, gas phase, 298.15 K, ±0.6 kcal/mol)

substituent	molecule	product	bond dissociation enthalpy (kcal/mol)
bromo	O=C(OCc1ccccc1)c1cccc(Br)c1	O=[C]OCc1ccccc1 + Brc1c[c]ccc1	107.1
chloro	O=C(OCc1ccccc1)c1cccc(Cl)c1	O=[C]OCc1ccccc1 + Clc1c[c]ccc1	107.1
mercapto	O=C(OCc1ccccc1)c1cccc(S)c1	O=[C]OCc1ccccc1 + Sc1c[c]ccc1	107.3
ethynyl	C#Cc1cccc(C(=O)OCc2ccccc2)c1	C#Cc1c[c]ccc1 + O=[C]OCc1ccccc1	107.3
H	O=C(OCc1ccccc1)c1ccccc1	O=[C]OCc1ccccc1 + [c]1ccccc1	107.3
methyl	Cc1cccc(C(=O)OCc2ccccc2)c1	Cc1c[c]ccc1 + O=[C]OCc1ccccc1	107.4
formyl	O=Cc1cccc(C(=O)OCc2ccccc2)c1	O=Cc1c[c]ccc1 + O=[C]OCc1ccccc1	107.4
hydroxymethyl	O=C(OCc1ccccc1)c1cccc(CO)c1	O=[C]OCc1ccccc1 + OCc1c[c]ccc1	107.4
cyano	N#Cc1cccc(C(=O)OCc2ccccc2)c1	N#Cc1c[c]ccc1 + O=[C]OCc1ccccc1	107.4
methylthio	CSc1cccc(C(=O)OCc2ccccc2)c1	CSc1c[c]ccc1 + O=[C]OCc1ccccc1	107.6
aminomethyl	NCc1cccc(C(=O)OCc2ccccc2)c1	NCc1c[c]ccc1 + O=[C]OCc1ccccc1	107.6
methoxy	COc1cccc(C(=O)OCc2ccccc2)c1	COc1c[c]ccc1 + O=[C]OCc1ccccc1	107.6